**Conformers (calculated, gas phase, atoms numbered as in the SMILES, hydrogens last, machine-learned potential, ±0.004 eV)**

COC(=O)[C@@H](C1CCCCC1)[C@@H]1CC[C@H]2CC[C@]21C:

{"conformer": "1", "shape": "C1-O2-C3-O4 -1°; O2-C3-C5-C6 125°; C3-C5-C6-C7 176°; C3-C5-C12-C13 60°; C5 on C6 equatorial", "delta_e_ev": 0.000}
{"conformer": "2", "shape": "C1-O2-C3-O4 2°; O2-C3-C5-C6 69°; C3-C5-C6-C7 36°; C3-C5-C12-C13 -72°; C5 on C6 equatorial", "delta_e_ev": 0.035}
{"conformer": "3", "shape": "C1-O2-C3-O4 -1°; O2-C3-C5-C6 126°; C3-C5-C6-C7 175°; C3-C5-C12-C13 61°; C5 on C6 axial", "delta_e_ev": 0.065}
{"conformer": "4", "shape": "C1-O2-C3-O4 -1°; O2-C3-C5-C6 -64°; C3-C5-C6-C7 -155°; C3-C5-C12-C13 -179°; C5 on C6 axial", "delta_e_ev": 0.075}
{"conformer": "5", "shape": "C1-O2-C3-O4 1°; O2-C3-C5-C6 -89°; C3-C5-C6-C7 87°; C3-C5-C12-C13 -176°; C5 on C6 equatorial", "delta_e_ev": 0.097}

COC(=O)[C@@H](C1CCCCC1)[C@H]1CC[C@@H]2CC[C@@]21C:

{"conformer": "1", "shape": "C1-O2-C3-O4 -3°; O2-C3-C5-C6 147°; C3-C5-C6-C7 174°; C3-C5-C12-C13 -48°; C5 on C6 equatorial", "delta_e_ev": 0.000}
{"conformer": "2", "shape": "C1-O2-C3-O4 -2°; O2-C3-C5-C6 147°; C3-C5-C6-C7 -156°; C3-C5-C12-C13 -39°; C5 on C6 equatorial", "delta_e_ev": 0.048}
{"conformer": "3", "shape": "C1-O2-C3-O4 0°; O2-C3-C5-C6 117°; C3-C5-C6-C7 72°; C3-C5-C12-C13 41°; C5 on C6 equatorial", "delta_e_ev": 0.056}
{"conformer": "4", "shape": "C1-O2-C3-O4 0°; O2-C3-C5-C6 100°; C3-C5-C6-C7 -157°; C3-C5-C12-C13 -37°; C5 on C6 equatorial", "delta_e_ev": 0.097}
{"conformer": "5", "shape": "C1-O2-C3-O4 1°; O2-C3-C5-C6 -70°; C3-C5-C6-C7 -151°; C3-C5-C12-C13 40°; C5 on C6 equatorial", "delta_e_ev": 0.132}

CC(C)c1cc(/C(=C/O)C(F)F)ncc1S:

{"conformer": "1", "shape": "C1-C2-C4-C5 96°; C5-C6-C7-C8 -163°; C7-C8-O9-H26 3°; C6-C7-C10-F11 -78°; C14-C15-S16-H29 4°", "delta_e_ev": 0.000}
{"conformer": "2", "shape": "C1-C2-C4-C5 90°; C5-C6-C7-C8 31°; C7-C8-O9-H26 -2°; C6-C7-C10-F11 -166°; C14-C15-S16-H29 -129°", "delta_e_ev": 0.023}
{"conformer": "3", "shape": "C1-C2-C4-C5 34°; C5-C6-C7-C8 -177°; C7-C8-O9-H26 -179°; C6-C7-C10-F11 57°; C14-C15-S16-H29 128°", "delta_e_ev": 0.051}
{"conformer": "4", "shape": "C1-C2-C4-C5 29°; C5-C6-C7-C8 179°; C7-C8-O9-H26 179°; C6-C7-C10-F11 59°; C14-C15-S16-H29 -78°", "delta_e_ev": 0.072}
{"conformer": "5", "shape": "C1-C2-C4-C5 -120°; C5-C6-C7-C8 32°; C7-C8-O9-H26 -2°; C6-C7-C10-F11 -165°; C14-C15-S16-H29 -7°", "delta_e_ev": 0.073}

C=C[C@@H](O/C=C/C#N)c1cccs1:

{"conformer": "1", "shape": "C1-C2-C3-O4 -133°; C2-C3-O4-C5 -162°; C3-O4-C5-C6 -3°; C2-C3-C9-C10 100°", "delta_e_ev": 0.000}
{"conformer": "2", "shape": "C1-C2-C3-O4 0°; C2-C3-O4-C5 -165°; C3-O4-C5-C6 -1°; C2-C3-C9-C10 106°", "delta_e_ev": 0.016}
{"conformer": "3", "shape": "C1-C2-C3-O4 -2°; C2-C3-O4-C5 -173°; C3-O4-C5-C6 -179°; C2-C3-C9-C10 128°", "delta_e_ev": 0.028}
{"conformer": "4", "shape": "C1-C2-C3-O4 -8°; C2-C3-O4-C5 -80°; C3-O4-C5-C6 6°; C2-C3-C9-C10 138°", "delta_e_ev": 0.031}

C=C[C@@H](O/C=C\C#N)c1cccs1:

{"conformer": "1", "shape": "C1-C2-C3-O4 -1°; C2-C3-O4-C5 -176°; C3-O4-C5-C6 176°; C2-C3-C9-C10 121°", "delta_e_ev": 0.000}
{"conformer": "2", "shape": "C1-C2-C3-O4 123°; C2-C3-O4-C5 -169°; C3-O4-C5-C6 15°; C2-C3-C9-C10 108°", "delta_e_ev": 0.016}
{"conformer": "3", "shape": "C1-C2-C3-O4 -2°; C2-C3-O4-C5 -175°; C3-O4-C5-C6 180°; C2-C3-C9-C10 -54°", "delta_e_ev": 0.025}
{"conformer": "4", "shape": "C1-C2-C3-O4 2°; C2-C3-O4-C5 76°; C3-O4-C5-C6 -174°; C2-C3-C9-C10 -14°", "delta_e_ev": 0.029}
{"conformer": "5", "shape": "C1-C2-C3-O4 121°; C2-C3-O4-C5 -67°; C3-O4-C5-C6 176°; C2-C3-C9-C10 111°", "delta_e_ev": 0.052}

C=Cn1cnnc1[C@@H](C)CNC(C)=O:

{"conformer": "1", "shape": "C1-C2-N3-C4 18°; N6-C7-C8-C9 -107°; C7-C8-C10-N11 -65°; C8-C10-N11-C12 -102°; C10-N11-C12-C13 179°; hydrogen bond N11-H···N6 2.27 Å", "delta_e_ev": 0.000}
{"conformer": "2", "shape": "C1-C2-N3-C4 25°; N6-C7-C8-C9 -56°; C7-C8-C10-N11 48°; C8-C10-N11-C12 65°; C10-N11-C12-C13 -176°", "delta_e_ev": 0.017}
{"conformer": "3", "shape": "C1-C2-N3-C4 9°; N6-C7-C8-C9 -22°; C7-C8-C10-N11 165°; C8-C10-N11-C12 -76°; C10-N11-C12-C13 179°", "delta_e_ev": 0.018}
{"conformer": "4", "shape": "C1-C2-N3-C4 -169°; N6-C7-C8-C9 -108°; C7-C8-C10-N11 60°; C8-C10-N11-C12 76°; C10-N11-C12-C13 -175°", "delta_e_ev": 0.049}
{"conformer": "5", "shape": "C1-C2-N3-C4 179°; N6-C7-C8-C9 -103°; C7-C8-C10-N11 -66°; C8-C10-N11-C12 -103°; C10-N11-C12-C13 178°; hydrogen bond N11-H···N6 2.25 Å", "delta_e_ev": 0.063}